Conformers (calculated, isolated molecules, atoms numbered as in the SMILES, hydrogens last, ±0.004 eV):

C=CCNC(=S)Nc1ccc([N+](=O)[O-])cc1

conformer	shape	relative energy (eV)
1	C1-C2-C3-N4 -121°; C2-C3-N4-C5 -84°; C3-N4-C5-S6 -6°; N4-C5-N7-C8 10°; C5-N7-C8-C9 34°	0.000
2	C1-C2-C3-N4 -117°; C2-C3-N4-C5 -165°; C3-N4-C5-S6 4°; N4-C5-N7-C8 -8°; C5-N7-C8-C9 -36°	0.006
3	C1-C2-C3-N4 -10°; C2-C3-N4-C5 169°; C3-N4-C5-S6 -5°; N4-C5-N7-C8 11°; C5-N7-C8-C9 -147°	0.020
4	C1-C2-C3-N4 7°; C2-C3-N4-C5 -92°; C3-N4-C5-S6 -4°; N4-C5-N7-C8 13°; C5-N7-C8-C9 34°	0.021
5	C1-C2-C3-N4 -4°; C2-C3-N4-C5 -82°; C3-N4-C5-S6 -169°; N4-C5-N7-C8 -178°; C5-N7-C8-C9 35°	0.027

O=P(O)(O)OC[C@H](O)CCc1ccccc1

conformer	shape	relative energy (eV)
1	O1-P2-O3-H17 -63°; O1-P2-O4-H18 20°; O1-P2-O5-C6 24°; P2-O5-C6-C7 76°; O5-C6-C7-O8 -54°; hydrogen bond O3-H···O8 2.04 Å; hydrogen bond O8-H···O1 2.27 Å	0.000
2	O1-P2-O3-H17 -165°; O1-P2-O4-H18 -60°; O1-P2-O5-C6 23°; P2-O5-C6-C7 76°; O5-C6-C7-O8 -58°; hydrogen bond O4-H···O8 2.05 Å; hydrogen bond O8-H···O1 2.20 Å	0.021
3	O1-P2-O3-H17 16°; O1-P2-O4-H18 -85°; O1-P2-O5-C6 41°; P2-O5-C6-C7 101°; O5-C6-C7-O8 -65°; hydrogen bond O4-H···O8 1.83 Å	0.068
4	O1-P2-O3-H17 55°; O1-P2-O4-H18 7°; O1-P2-O5-C6 -83°; P2-O5-C6-C7 48°; O5-C6-C7-O8 -79°; hydrogen bond O3-H···O8 1.87 Å	0.078
5	O1-P2-O3-H17 -17°; O1-P2-O4-H18 -29°; O1-P2-O5-C6 -51°; P2-O5-C6-C7 148°; O5-C6-C7-O8 69°	0.105

C=C(CO/C=C\[Si](C)(C)C)OC(C)=O

conformer	shape	relative energy (eV)
1	C1-C2-C3-O4 -9°; C2-C3-O4-C5 -77°; C3-O4-C5-C6 171°; C5-C6-Si7-C8 -58°; C1-C2-O11-C12 107°	0.000
2	C1-C2-C3-O4 -126°; C2-C3-O4-C5 69°; C3-O4-C5-C6 -169°; C5-C6-Si7-C8 173°; C1-C2-O11-C12 -121°	0.003
3	C1-C2-C3-O4 136°; C2-C3-O4-C5 145°; C3-O4-C5-C6 171°; C5-C6-Si7-C8 60°; C1-C2-O11-C12 136°	0.013
4	C1-C2-C3-O4 -6°; C2-C3-O4-C5 -78°; C3-O4-C5-C6 169°; C5-C6-Si7-C8 -177°; C1-C2-O11-C12 -114°	0.023
5	C1-C2-C3-O4 137°; C2-C3-O4-C5 -172°; C3-O4-C5-C6 -161°; C5-C6-Si7-C8 -52°; C1-C2-O11-C12 132°	0.033

O=[N+]([O-])CCOc1ccccc1

conformer	shape	relative energy (eV)
1	O1-N2-C4-C5 -135°; N2-C4-C5-O6 66°; C4-C5-O6-C7 -177°; C5-O6-C7-C8 -3°	0.000
2	O1-N2-C4-C5 -88°; N2-C4-C5-O6 179°; C4-C5-O6-C7 180°; C5-O6-C7-C8 0°	0.051
3	O1-N2-C4-C5 -75°; N2-C4-C5-O6 170°; C4-C5-O6-C7 -78°; C5-O6-C7-C8 -5°	0.064

C=Cc1c(CO)nnc(C#N)c1NC[C@]12CCC[C@@]1(NC)S2

conformer	shape	relative energy (eV)
1	C1-C2-C3-C4 -137°; C3-C4-C5-O6 -180°; C4-C5-O6-H28 -2°; C9-C12-N13-C14 -135°; C12-N13-C14-C15 174°; hydrogen bond O6-H···N7 1.95 Å	0.000
2	C1-C2-C3-C4 -136°; C3-C4-C5-O6 -71°; C4-C5-O6-H28 -67°; C9-C12-N13-C14 -32°; C12-N13-C14-C15 -171°	0.059
3	C1-C2-C3-C4 -137°; C3-C4-C5-O6 -66°; C4-C5-O6-H28 -168°; C9-C12-N13-C14 -48°; C12-N13-C14-C15 -95°	0.106
4	C1-C2-C3-C4 -137°; C3-C4-C5-O6 -67°; C4-C5-O6-H28 -168°; C9-C12-N13-C14 -31°; C12-N13-C14-C15 -168°	0.123
5	C1-C2-C3-C4 42°; C3-C4-C5-O6 161°; C4-C5-O6-H28 19°; C9-C12-N13-C14 -126°; C12-N13-C14-C15 180°; hydrogen bond O6-H···N7 1.98 Å	0.156

C[C@H](N)[C@H](C)c1ccncc1C(=O)N1CCc2ncccc21

conformer	shape	relative energy (eV)
1	C1-C2-N3-H27 -75°; C1-C2-C4-C5 -66°; C2-C4-C6-C7 71°; C10-C11-C12-O13 -112°; C11-C12-N14-C15 4°	0.000
2	C1-C2-N3-H27 170°; C1-C2-C4-C5 -63°; C2-C4-C6-C7 70°; C10-C11-C12-O13 -110°; C11-C12-N14-C15 -175°	0.016
3	C1-C2-N3-H27 -46°; C1-C2-C4-C5 -167°; C2-C4-C6-C7 79°; C10-C11-C12-O13 -70°; C11-C12-N14-C15 -8°	0.024
4	C1-C2-N3-H27 159°; C1-C2-C4-C5 175°; C2-C4-C6-C7 66°; C10-C11-C12-O13 -104°; C11-C12-N14-C15 1°	0.024
5	C1-C2-N3-H27 49°; C1-C2-C4-C5 176°; C2-C4-C6-C7 55°; C10-C11-C12-O13 117°; C11-C12-N14-C15 174°	0.038